**Conformers of O=C/C=C\C=C/CF (calculated, gas phase, atoms numbered as in the SMILES, hydrogens last, machine-learned potential, ±0.4 kJ/mol)**

conformer,shape,relative energy (kJ/mol)
1,O1-C2-C3-C4 -179°; C3-C4-C5-C6 -177°; C5-C6-C7-F8 -132°,0.00
2,O1-C2-C3-C4 0°; C3-C4-C5-C6 180°; C5-C6-C7-F8 0°,3.36
3,O1-C2-C3-C4 173°; C3-C4-C5-C6 -50°; C5-C6-C7-F8 -133°,6.15
4,O1-C2-C3-C4 15°; C3-C4-C5-C6 -53°; C5-C6-C7-F8 -132°,13.40